Tautomers (computed, gas phase, 298.15 K, machine-learned potential, ±2 kJ/mol):

tautomer A: tautomer B, ΔH (A to B) (kJ/mol), ΔG (A to B) (kJ/mol)
Nc1ccnc(Br)c1: N=c1cc[nH]c(Br)c1, 76, 75
CC(C)(C)CNC(=O)CC=O: CC(C)(C)CN=C(O)C=CO, 50, 55
CC(C)(C)CNC(=O)CC=O: CC(C)(C)CN=C(O)CC=O, 59, 60
CC(C)(C)CNC(=O)CC=O: CC(C)(C)CNC(=O)C=CO, -10, -6
CC(C)(C)CNC(=O)CC=O: CC(C)(C)CNC(O)=CC=O, 13, 18
O=C(O)C(Nc1ccco1)C1CCC1: OC(O)C(=Nc1ccco1)C1CCC1, 80, 81
O=C(O)C(Nc1ccco1)C1CCC1: OC(O)C(Nc1ccco1)=C1CCC1, 105, 101
O=C(O)C(Nc1ccco1)C1CCC1: OC(O)=C(N=C1CC=CO1)C1CCC1, 103, 104
O=C(O)C(Nc1ccco1)C1CCC1: O=C(O)C(N=C1CC=CO1)C1CCC1, 18, 17
NC(=O)c1cc(Br)on1: N=C(O)c1cc(Br)on1, 56, 58